## Computed electron affinities of radicals (isolated molecules, 298.15 K, machine-learned potential, ±0.02 eV)

radical: anion | electron affinity (eV)
CC(C)(C)[CH]C(=O)NCC1CC1: CC(C)(C)[CH-]C(=O)NCC1CC1 | 1.528
CC([O])=COc1ccccc1: CC([O-])=COc1ccccc1 | 1.813
CC(C)(C)CC(=O)[N]CC1CC1: CC(C)(C)CC(=O)[N-]CC1CC1 | 2.828
C=Cc1ccccc1C([NH])=O: C=Cc1ccccc1C([NH-])=O | 3.098